**Conformers (computed, isolated molecules, atoms numbered as in the SMILES, hydrogens last, from a machine-learned potential, ±0.4 kJ/mol)**

CC#CCOC(=O)OCCC(=O)O

{"conformer": "1", "shape": "C3-C4-O5-C6 -179°; C4-O5-C6-O7 1°; O5-C6-O8-C9 180°; C6-O8-C9-C10 79°; O8-C9-C10-C11 175°", "energy_above_the_lowest_kj_per_mol": 0.0}
{"conformer": "2", "shape": "C3-C4-O5-C6 80°; C4-O5-C6-O7 4°; O5-C6-O8-C9 -179°; C6-O8-C9-C10 81°; O8-C9-C10-C11 68°", "energy_above_the_lowest_kj_per_mol": 0.3}
{"conformer": "3", "shape": "C3-C4-O5-C6 -178°; C4-O5-C6-O7 0°; O5-C6-O8-C9 178°; C6-O8-C9-C10 -176°; O8-C9-C10-C11 70°", "energy_above_the_lowest_kj_per_mol": 0.7}
{"conformer": "4", "shape": "C3-C4-O5-C6 -179°; C4-O5-C6-O7 0°; O5-C6-O8-C9 -180°; C6-O8-C9-C10 81°; O8-C9-C10-C11 68°", "energy_above_the_lowest_kj_per_mol": 1.0}
{"conformer": "5", "shape": "C3-C4-O5-C6 81°; C4-O5-C6-O7 5°; O5-C6-O8-C9 -179°; C6-O8-C9-C10 -178°; O8-C9-C10-C11 -179°", "energy_above_the_lowest_kj_per_mol": 1.4}

CC(=O)O[C@@H](NC(=O)c1ccccc1)C(N)=O

{"conformer": "1", "shape": "C1-C2-O4-C5 -168°; C2-O4-C5-N6 149°; O4-C5-N6-C7 -80°; C5-N6-C7-O8 1°; N6-C7-C9-C10 -16°; hydrogen bond N16-H···O3 2.05 Å", "energy_above_the_lowest_kj_per_mol": 0.0}
{"conformer": "2", "shape": "C1-C2-O4-C5 170°; C2-O4-C5-N6 169°; O4-C5-N6-C7 -155°; C5-N6-C7-O8 -2°; N6-C7-C9-C10 -22°; hydrogen bond N16-H···O8 2.07 Å", "energy_above_the_lowest_kj_per_mol": 14.1}
{"conformer": "3", "shape": "C1-C2-O4-C5 171°; C2-O4-C5-N6 171°; O4-C5-N6-C7 -155°; C5-N6-C7-O8 -3°; N6-C7-C9-C10 22°; hydrogen bond N16-H···O8 2.08 Å", "energy_above_the_lowest_kj_per_mol": 15.6}
{"conformer": "4", "shape": "C1-C2-O4-C5 -167°; C2-O4-C5-N6 148°; O4-C5-N6-C7 -53°; C5-N6-C7-O8 154°; N6-C7-C9-C10 135°; hydrogen bond N16-H···O3 2.08 Å", "energy_above_the_lowest_kj_per_mol": 19.8}